Computed conformers of C[C@H]1CSCC[C@H]1P(C)C (isolated molecules, atoms numbered as in the SMILES, hydrogens last, machine-learned potential, ±0.1 kcal/mol):

conformer,shape,relative energy (kcal/mol)
1,C6-C7-P8-C9 -174°; C1 on C2 axial; P8 on C7 equatorial,0.00
2,C6-C7-P8-C9 -43°; C1 on C2 equatorial; P8 on C7 axial,1.15
3,C6-C7-P8-C9 58°; C1 on C2 axial; P8 on C7 equatorial,2.81
4,C6-C7-P8-C9 29°; C1 on C2 equatorial; P8 on C7 axial,3.80
5,C6-C7-P8-C9 -73°,4.56